Computed proton affinities (gas phase, 298.15 K, from a machine-learned potential, ±0.5 kcal/mol)

CSC1CC(N(C)C)OC1=O:

ion formed,atom,proton affinity (kcal/mol)
CSC1CC([NH+](C)C)OC1=O,N,225.1
C[SH+]C1CC(N(C)C)OC1=O,S,199.8

CSC1CC(N)OC1=O:

ion formed,atom,proton affinity (kcal/mol)
CSC1CC([NH3+])OC1=O,N,211.6
C[SH+]C1CC(N)OC1=O,S,196.7

CSC1CC(NC(C)=O)C(=O)O1:

ion formed,atom,proton affinity (kcal/mol)
CSC1CC(NC(C)=[OH+])C(=O)O1,O,216.0
C[SH+]C1CC(NC(C)=O)C(=O)O1,S,192.2

CSC1CC(O)C(=O)O1:

ion formed,atom,proton affinity (kcal/mol)
CSC1CC(O)C(=[OH+])O1,O,199.8
C[SH+]C1CC(O)C(=O)O1,S,196.3
CSC1CC([OH2+])C(=O)O1,O,182.8